**Electron affinities of radicals, computed (gas phase, 298.15 K, from a machine-learned potential, ±2 kJ/mol)**

radical	anion	electron affinity (kJ/mol)
[NH]Cc1cc(N)ccn1	[NH-]Cc1cc(N)ccn1	91.5
[NH]Cc1cc(S)ccn1	[NH-]Cc1cc(S)ccn1	114.5
[NH]Cc1cc(F)ccn1	[NH-]Cc1cc(F)ccn1	118.1
[NH]Cc1ccnc(S)c1	[NH-]Cc1ccnc(S)c1	132.0
[NH]Cc1ccnc(F)c1	[NH-]Cc1ccnc(F)c1	135.9
[NH]c1cc(F)ccn1	[NH-]c1cc(F)ccn1	219.9
[NH]c1ccnc(CN)c1	[NH-]c1ccnc(CN)c1	230.0
[NH]c1cc(C=O)ccn1	[NH-]c1cc(C=O)ccn1	238.4
NCc1ccnc([S])c1	NCc1ccnc([S-])c1	256.1
NCc1cc([S])ccn1	NCc1cc([S-])ccn1	284.1